Computed geometry (gas phase, Å, at the energy minimum)

23
C9H12O2
H -1.029 -2.640 0.717
H -0.284 -1.168 -3.311
C 1.133 1.469 -2.151
H 1.699 3.052 -0.778
C 0.330 1.769 0.150
H -2.052 -2.322 2.866
C -0.670 -0.973 2.021
C -0.407 -1.749 0.766
H 0.640 -2.055 0.724
H -0.590 -1.136 -0.117
C -0.400 1.340 1.142
H 1.144 0.165 2.019
H 0.064 0.317 -4.240
C 0.075 0.331 2.159
H 1.401 -0.676 -3.641
H -1.676 -0.814 3.868
H -0.076 0.734 3.161
O 0.357 0.373 -2.185
O 1.807 1.839 -3.079
C 1.077 2.172 -0.851
H -1.423 1.691 1.226
C 0.393 -0.329 -3.431
C -1.512 -1.391 2.967
SMILES: C=C(C)CC=C=CC(=O)OC